# Reaction energies, calculated (isolated molecules, 298.15 K, machine-learned potential, ±0.7 kcal/mol)

reaction	type	heat of reaction (kcal/mol)	Gibbs energy of reaction (kcal/mol)
C=CCC(=C)C=C + BrBr ⇌ C=CCC(=C)C(Br)CBr	addition of bromine to the C=C bond	-25.9	-14.7
C=CCC(=C)C=CN(C)C + Cl ⇌ C=C(C=CN(C)C)CCCCl	addition of hydrogen chloride to the C=C bond	-15.5	-4.5
C=CCC(=C)C=C[Si](C)(C)C + BrBr ⇌ C=CCC(=C)C(Br)C(Br)[Si](C)(C)C	addition of bromine to the C=C bond	-24.8	-12.4
C=CCC=CC(=C)C1CCC1 + ClCl ⇌ C=CCC=CC(=C)C1CCC1Cl + Cl	chlorination of a saturated carbon	-32.5	-32.0
C#CC(=C)COC=C + Br ⇌ C#CC(CBr)COC=C	addition of hydrogen bromide to the C=C bond	-12.7	-2.0
C#CC(=C)COC=CC=C + BrBr ⇌ C#CC(Br)(CBr)COC=CC=C	addition of bromine to the C=C bond	-22.7	-10.9